Conformers of Cc1cccc(C(=O)CF)c1 (computed, gas phase, atoms numbered as in the SMILES, hydrogens last, ±0.4 kJ/mol):

conformer: shape, ΔE (kJ/mol)
- 1: C5-C6-C7-O8 164°; C6-C7-C9-F10 -43°, 0.0
- 2: C5-C6-C7-O8 14°; C6-C7-C9-F10 42°, 0.3
- 3: C5-C6-C7-O8 180°; C6-C7-C9-F10 -180°, 0.9